**Bond dissociation enthalpies, calculated (gas phase, 298.15 K, machine-learned potential, ±2 kJ/mol)**

N#Cc1cc(C=O)on1

bond,radicals formed,bond dissociation enthalpy (kJ/mol)
C-C,[C]#N + O=Cc1c[c]no1,552.9
C-C,N#Cc1c[c]on1 + [CH]=O,426.4
C-H,N#Cc1[c]c(C=O)on1 + [H],519.3
C-H,N#Cc1cc([C]=O)on1 + [H],388.9

CCCOC(=O)c1cccc(Br)c1

bond,radicals formed,bond dissociation enthalpy (kJ/mol)
C-C,[CH3] + [CH2]COC(=O)c1cccc(Br)c1,380.9
C-C,[CH2]C + [CH2]OC(=O)c1cccc(Br)c1,374.4
C-O,[CH2]CC + [O]C(=O)c1cccc(Br)c1,379.9
C-O,CCC[O] + O=[C]c1cccc(Br)c1,423.0
C-C,CCCO[C]=O + Brc1c[c]ccc1,448.2
C-Br,CCCOC(=O)c1c[c]ccc1 + [Br],342.8
C-H,[CH2]CCOC(=O)c1cccc(Br)c1 + [H],426.4
C-H,C[CH]COC(=O)c1cccc(Br)c1 + [H],416.4
C-H,CC[CH]OC(=O)c1cccc(Br)c1 + [H],410.6
C-H,CCCOC(=O)c1[c]ccc(Br)c1 + [H],478.9
C-H,CCCOC(=O)c1c[c]cc(Br)c1 + [H],473.2
C-H,CCCOC(=O)c1cc[c]c(Br)c1 + [H],477.6
C-H,CCCOC(=O)c1[c]c(Br)ccc1 + [H],480.8

CNCC(C)(C)C

bond,radicals formed,bond dissociation enthalpy (kJ/mol)
C-N,[CH3] + CC(C)(C)C[NH],336.1
C-N,C[NH] + [CH2]C(C)(C)C,346.7
C-C,[CH2]NC + C[C](C)C,330.4
C-C,CNC[C](C)C + [CH3],365.3
C-H,[CH2]NCC(C)(C)C + [H],386.1
N-H,C[N]CC(C)(C)C + [H],388.7
C-H,CN[CH]C(C)(C)C + [H],385.7
C-H,[CH2]C(C)(C)CNC + [H],425.7